Bonds broken and formed (computed, gas phase, 298.15 K, bond dissociation enthalpies in kJ/mol, machine-learned potential, ±2 kJ/mol)

NC(=O)CC=C=CC=O + water (O) → NC(=O)O + CC=C=CC=O; broken C-C in NC(=O)CC=C=CC=O 311, O-H in water (O) 496; formed C-O in NC(=O)O 457, C-H in CC=C=CC=O 375; ΔH 807 - 832 = -25 kJ/mol